# Bonds broken and formed (calculated, gas phase, 298.15 K, bond dissociation enthalpies in kcal/mol, machine-learned potential, ±0.6 kcal/mol)

N#Cc1ccccc1C1CC1 + OO -> N#CO + Oc1ccccc1C1CC1: ΔH -46.0 kcal/mol
  broken: C-C in N#Cc1ccccc1C1CC1 133.3, O-O in OO 50.1
  formed: C-O in N#CO 117.6, C-O in Oc1ccccc1C1CC1 111.8